## Calculated proton affinities (isolated molecules, 298.15 K, ±0.5 kcal/mol)

### CSc1ccnc(N(C)C)c1

ion formed	atom	proton affinity (kcal/mol)
CSc1cc[nH+]c(N(C)C)c1	N	237.1
CSc1ccnc([NH+](C)C)c1	N	225.5
C[SH+]c1ccnc(N(C)C)c1	S	200.3

### C#COc1ccccc1

ion formed	atom	proton affinity (kcal/mol)
C#C[OH+]c1ccccc1	O	163.7